**Calculated electron affinities of radicals (isolated molecules, 298.15 K, from a machine-learned potential, ±0.5 kcal/mol)**

radical	anion	electron affinity (kcal/mol)
CN=C([CH]S(C)(=O)=O)c1cccs1	CN=C([CH-]S(C)(=O)=O)c1cccs1	67.4
[CH2]S(=O)(=O)CC(=NC)c1cccs1	[CH2-]S(=O)(=O)CC(=NC)c1cccs1	60.8
[O]CCCCCCCO	[O-]CCCCCCCO	62.5
[O]N1CCOC(C2CC2)C1	[O-]N1CCOC(C2CC2)C1	17.3